Bond dissociation enthalpies, computed (gas phase, 298.15 K, some bonds left out, machine-learned potential, ±2 kJ/mol)

FC(F)C1C=C1Oc1ccccc1:

bond: radicals formed | bond dissociation enthalpy (kJ/mol)
C-O: FC(F)C1[C]=C1 + phenoxy radical ([O]c1ccccc1) | 326
C-C: F[CH]F + [CH]1C=C1Oc1ccccc1 | 390
C-H: FC(F)[C]1C=C1Oc1ccccc1 + hydrogen atom ([H]) | 416
C-H: F[C](F)C1C=C1Oc1ccccc1 + hydrogen atom ([H]) | 421
C-H: FC(F)C1C=C1Oc1c[c]ccc1 + hydrogen atom ([H]) | 473
C-H: FC(F)C1[C]=C1Oc1ccccc1 + hydrogen atom ([H]) | 474
C-H: FC(F)C1C=C1Oc1cc[c]cc1 + hydrogen atom ([H]) | 476
C-H: FC(F)C1C=C1Oc1[c]cccc1 + hydrogen atom ([H]) | 482
C-F: fluorine atom ([F]) + F[CH]C1C=C1Oc1ccccc1 | 500

FC1=CC1:

C-H: FC1=C[CH]1 + hydrogen atom ([H]) | 391
C-H: FC1=[C]C1 + hydrogen atom ([H]) | 474
C-F: fluorine atom ([F]) + [C]1=CC1 | 489

FC1=CC1c1ccc(F)cc1:

C-H: FC1=C[C]1c1ccc(F)cc1 + hydrogen atom ([H]) | 385
C-C: FC1=C[CH]1 + Fc1cc[c]cc1 | 415
C-H: FC1=[C]C1c1ccc(F)cc1 + hydrogen atom ([H]) | 462
C-H: FC1=CC1c1[c]cc(F)cc1 + hydrogen atom ([H]) | 474
C-F: fluorine atom ([F]) + Fc1ccc(C2[C]=C2)cc1 | 474
C-H: FC1=CC1c1c[c]c(F)cc1 + hydrogen atom ([H]) | 482
C-F: FC1=CC1c1cc[c]cc1 + fluorine atom ([F]) | 530

FCC1C=C1C1CC1:

C-C: [CH2]F + [CH]1C=C1C1CC1 | 388
C-H: F[CH]C1C=C1C1CC1 + hydrogen atom ([H]) | 409
C-H: FC[C]1C=C1C1CC1 + hydrogen atom ([H]) | 414
C-H: FCC1C=C1[C]1CC1 + hydrogen atom ([H]) | 415
C-H: FCC1[C]=C1C1CC1 + hydrogen atom ([H]) | 458
C-F: fluorine atom ([F]) + [CH2]C1C=C1C1CC1 | 459
C-H: FCC1C=C1C1[CH]C1 + hydrogen atom ([H]) | 461
C-C: FCC1[C]=C1 + [CH]1CC1 | 476